Proton affinities (computed, gas phase, 298.15 K, machine-learned potential, ±2 kJ/mol)

C=CCSC=CC1CO1:

ion formed: atom; proton affinity (kJ/mol)
C=CC[SH+]C=CC1CO1: S; 841

C=CCSC=CC=O:

C=CCSC=CC=[OH+]: O; 887
C=CC[SH+]C=CC=O: S; 792

C=CCSC=CCC#N:

C=CCSC=CCC#[NH+]: N; 818
C=CC[SH+]C=CCC#N: S; 808

C=CCSC=CCC(=O)O:

C=CCSC=CCC(O)=[OH+]: O; 849
C=CC[SH+]C=CCC(=O)O: S; 837

C=CCSC=CCC(C)=O:

C=CCSC=CCC(C)=[OH+]: O; 875
C=CC[SH+]C=CCC(C)=O: S; 853

C=CCSC=CCCO:

C=CCSC=CCC[OH2+]: O; 860
C=CC[SH+]C=CCCO: S; 851

C=CCSC=CCCl:

C=CC[SH+]C=CCCl: S; 832

C=CCSC=CCF:

C=CC[SH+]C=CCF: S; 834

C=CCSC=CCO:

C=CC[SH+]C=CCO: S; 847

C=CCSC=CCOC:

C=CC[SH+]C=CCOC: S; 849
C=CCSC=CC[OH+]C: O; 841

C=CCSC=CCc1ccccc1:

C=CC[SH+]C=CCc1ccccc1: S; 857

C=CCSC=CCl:

C=CC[SH+]C=CCl: S; 818